Conformers (computed, gas phase, atoms numbered as in the SMILES, hydrogens last, ±0.004 eV):

CP(C)[C@@H](Nc1cncs1)[C@@H]1CC[C@@H]2CCC[C@@H](F)[C@@H]21

conformer  shape                                                                                                                                       ΔE (eV)
1          C1-P2-C4-N5 180°; P2-C4-N5-C6 -119°; C4-N5-C6-C7 -20°; P2-C4-C11-C12 -154°; C13 on C14 axial; F19 on C18 equatorial; C11 on C20 equatorial  0.000
2          C1-P2-C4-N5 66°; P2-C4-N5-C6 -156°; C4-N5-C6-C7 22°; P2-C4-C11-C12 32°; C13 on C14 axial; F19 on C18 equatorial; C11 on C20 equatorial      0.084
3          C1-P2-C4-N5 62°; P2-C4-N5-C6 -89°; C4-N5-C6-C7 -37°; P2-C4-C11-C12 -80°                                                                     0.126
4          C1-P2-C4-N5 -103°; P2-C4-N5-C6 -132°; C4-N5-C6-C7 -7°; P2-C4-C11-C12 -161°; C13 on C14 axial; F19 on C18 equatorial; C11 on C20 equatorial  0.134
5          C1-P2-C4-N5 -39°; P2-C4-N5-C6 -148°; C4-N5-C6-C7 -148°; P2-C4-C11-C12 -175°                                                                 0.173

CP(C)[C@@H](Nc1cncs1)[C@@H]1CC[C@H]2CCC[C@@H](F)[C@H]21

conformer  shape                                                                                                                                      ΔE (eV)
1          C1-P2-C4-N5 75°; P2-C4-N5-C6 -115°; C4-N5-C6-C7 -26°; P2-C4-C11-C12 -65°; C13 on C14 equatorial; F19 on C18 equatorial; C11 on C20 axial   0.000
2          C1-P2-C4-N5 70°; P2-C4-N5-C6 -145°; C4-N5-C6-C7 -146°; P2-C4-C11-C12 -68°; C13 on C14 equatorial; F19 on C18 equatorial; C11 on C20 axial  0.047
3          C1-P2-C4-N5 161°; P2-C4-N5-C6 -112°; C4-N5-C6-C7 -22°; P2-C4-C11-C12 -80°; C13 on C14 equatorial; F19 on C18 equatorial; C11 on C20 axial  0.149
4          C1-P2-C4-N5 164°; P2-C4-N5-C6 -164°; C4-N5-C6-C7 21°; P2-C4-C11-C12 73°; C13 on C14 axial; F19 on C18 axial; C11 on C20 equatorial         0.157
5          C1-P2-C4-N5 -50°; P2-C4-N5-C6 -121°; C4-N5-C6-C7 30°; P2-C4-C11-C12 177°                                                                   0.161

CP(C)[C@@H](Nc1cncs1)[C@@H]1CC[C@H]2CCC[C@H](F)[C@H]21

conformer  shape                                                                                                                                      ΔE (eV)
1          C1-P2-C4-N5 44°; P2-C4-N5-C6 -123°; C4-N5-C6-C7 -152°; P2-C4-C11-C12 167°; C13 on C14 axial; F19 on C18 equatorial; C11 on C20 equatorial  0.000
2          C1-P2-C4-N5 129°; P2-C4-N5-C6 -101°; C4-N5-C6-C7 13°; P2-C4-C11-C12 61°; C13 on C14 axial; F19 on C18 equatorial; C11 on C20 equatorial    0.001
3          C1-P2-C4-N5 177°; P2-C4-N5-C6 -116°; C4-N5-C6-C7 -28°; P2-C4-C11-C12 -57°                                                                  0.010
4          C1-P2-C4-N5 72°; P2-C4-N5-C6 -163°; C4-N5-C6-C7 23°; P2-C4-C11-C12 62°                                                                     0.086
5          C1-P2-C4-N5 -39°; P2-C4-N5-C6 -133°; C4-N5-C6-C7 3°; P2-C4-C11-C12 -65°                                                                    0.090

CP(C)[C@@H](Nc1cncs1)[C@H]1CC[C@@H]2CCC[C@@H](F)[C@@H]21

conformer  shape                                                                                                                                     ΔE (eV)
1          C1-P2-C4-N5 159°; P2-C4-N5-C6 -119°; C4-N5-C6-C7 24°; P2-C4-C11-C12 65°; C13 on C14 axial; F19 on C18 equatorial; C11 on C20 equatorial   0.000
2          C1-P2-C4-N5 49°; P2-C4-N5-C6 -101°; C4-N5-C6-C7 147°; P2-C4-C11-C12 54°; C13 on C14 equatorial; F19 on C18 axial; C11 on C20 axial        0.073
3          C1-P2-C4-N5 54°; P2-C4-N5-C6 -120°; C4-N5-C6-C7 27°; P2-C4-C11-C12 159°; C13 on C14 axial; F19 on C18 equatorial; C11 on C20 equatorial   0.079
4          C1-P2-C4-N5 -81°; P2-C4-N5-C6 -96°; C4-N5-C6-C7 -137°; P2-C4-C11-C12 61°; C13 on C14 axial; F19 on C18 equatorial; C11 on C20 equatorial  0.092
5          C1-P2-C4-N5 -34°; P2-C4-N5-C6 -160°; C4-N5-C6-C7 19°; P2-C4-C11-C12 -51°                                                                  0.112

CS[C@@H]1CN(O)CCO1

conformer  shape                                                                           ΔE (eV)
1          C1-S2-C3-C4 -168°; C4-N5-O6-H16 -121°; S2 on C3 axial; O6 on N5 equatorial      0.000
2          C1-S2-C3-C4 -173°; C4-N5-O6-H16 121°; S2 on C3 equatorial; O6 on N5 equatorial  0.030
3          C1-S2-C3-C4 63°; C4-N5-O6-H16 120°; S2 on C3 equatorial; O6 on N5 equatorial    0.046
4          C1-S2-C3-C4 -173°; C4-N5-O6-H16 -120°; S2 on C3 equatorial; O6 on N5 axial      0.066
5          C1-S2-C3-C4 62°; C4-N5-O6-H16 -121°; S2 on C3 equatorial; O6 on N5 axial        0.091

CSCC(=O)/C=C(/O)SC

conformer  shape                                                                                       ΔE (eV)
1          C1-S2-C3-C4 63°; S2-C3-C4-O5 -107°; C3-C4-C6-C7 180°; C6-C7-O8-H17 -164°; C6-C7-S9-C10 46°  0.000
2          C1-S2-C3-C4 -60°; S2-C3-C4-O5 106°; C3-C4-C6-C7 178°; C6-C7-O8-H17 -166°; C6-C7-S9-C10 48°  0.006